# Reaction enthalpies from bond strengths, calculated (isolated molecules, 298.15 K, bond dissociation enthalpies in kJ/mol, from a machine-learned potential, ±1.8 kJ/mol)

C#CC(C)=NC + S (hydrogen sulfide) -> CS (methanethiol) + C#CC=NC
Broken: C-C in C#CC(C)=NC 351.4, S-H in S (hydrogen sulfide) 380.5
Formed: C-S in CS (methanethiol) 311.1, C-H in C#CC=NC 391.7
ΔH = 731.9 - 702.8 = 29.1 kJ/mol